Dissociation curves of C[N+](=O)[O-] and COC=O, C···O, calculated (isolated molecules, molecules kept rigid in the shapes that they have in contact, zero with the same shapes far apart, machine-learned potential, ±0.1 kcal/mol):

distance (Å)  energy (kcal/mol)
2.60          -2.4
2.80          -5.5
3.00          -6.2
3.20          -5.8
3.40          -5.1
3.70          -3.9
4.00          -3.0
4.50          -1.9
5.00          -1.2
6.00          -0.6
7.00          -0.3
9.00          -0.1